Geometry and vibrations (computed, gas phase, Å, at the energy minimum)

**C#Cc1cccc(C2CC2)n1, C10H9N**

20
C#Cc1cccc(C2CC2)n1 C10H9N
C 0.83 -0.31 1.72
H 0.25 -1.91 3.14
C -2.06 0.31 -2.02
H 2.80 0.15 -0.08
C 0.69 -0.03 0.28
H 1.85 -0.32 2.08
C -0.14 -1.26 2.38
H 2.49 0.64 -2.51
H -4.17 0.38 -2.84
C -0.71 0.28 -1.52
H 0.16 0.72 -3.43
H 0.10 0.56 3.63
N -0.56 0.01 -0.21
H -1.04 0.74 2.21
C 0.35 0.51 -2.39
C 1.64 0.47 -1.87
H -0.90 -1.68 1.73
C -0.23 0.20 2.67
C 1.81 0.19 -0.52
C -3.18 0.35 -2.46

Vibrational wavenumbers, cm⁻¹: 62, 111, 124, 153, 207, 316, 369, 382, 472, 489, 526, 590, 640, 660, 673, 699, 752, 794, 814, 838, 880, 902, 934, 956, 1005, 1005, 1058, 1090, 1099, 1117, 1128, 1176, 1202, 1213, 1232, 1258, 1288, 1418, 1447, 1459, 1488, 1507, 1619, 1631, 2171, 3149, 3152, 3182, 3189, 3203, 3218, 3242, 3254, 3464
Zero-point energy: 4.340 eV
Entropy at 298.15 K (vibrations below 60 cm^-1 counted as 60): 401.2 J/(mol K)
Rotational constants (GHz): 1.802, 0.864, 0.612

**CC(=O)N[C@H]1N[C@@H]1CO, C5H10N2O2**

19
CC(=O)N[C@H]1N[C@@H]1CO C5H10N2O2
N 0.44 -2.09 0.32
O -2.21 0.15 1.68
H -1.85 0.68 0.96
C 1.67 2.20 -1.43
H 1.26 2.77 -2.26
H -1.67 -1.58 2.59
H 0.44 -0.43 1.67
H 2.56 1.67 -1.76
C -1.64 -1.14 1.59
H -0.19 -2.88 0.18
O -0.45 1.71 -0.43
H -0.98 -1.07 -0.99
H 1.76 -0.39 -1.25
H -2.22 -1.79 0.92
N 0.87 -0.04 -0.94
C 0.61 1.29 -0.89
H 1.94 2.91 -0.65
C -0.24 -1.03 1.07
C -0.09 -0.94 -0.39

Vibrational wavenumbers, cm⁻¹: 50, 68, 88, 99, 140, 234, 318, 368, 373, 437, 459, 523, 528, 630, 668, 863, 881, 943, 967, 1015, 1038, 1063, 1071, 1087, 1130, 1149, 1209, 1238, 1265, 1271, 1305, 1346, 1380, 1407, 1460, 1480, 1484, 1496, 1528, 1536, 1728, 2975, 3060, 3090, 3144, 3147, 3151, 3174, 3514, 3658, 3717
Zero-point energy: 4.337 eV
Entropy at 298.15 K (vibrations below 60 cm^-1 counted as 60): 412.4 J/(mol K)
Rotational constants (GHz): 2.724, 1.130, 0.847

**Cc1ccc([C@@H]2CC[C@H](Br)CC2)cc1, C13H17Br**

31
Cc1ccc([C@@H]2CC[C@H](Br)CC2)cc1 C13H17Br
H -1.75 0.55 1.58
C -0.98 -1.62 -2.88
H -1.11 -3.20 -4.32
H -1.01 -1.59 -5.03
C 0.24 -0.02 0.97
H 1.64 1.43 0.20
H -0.36 -2.59 0.32
H -1.05 -3.50 -1.86
H 3.06 1.57 2.23
C -0.34 1.51 2.89
C -0.46 -1.92 -0.53
C -0.19 -0.57 -0.37
C 2.07 1.11 2.28
H 2.15 0.26 2.97
C 1.64 0.60 0.91
C -0.85 -2.44 -1.76
H -0.84 1.84 0.82
H -0.34 0.67 3.60
C 1.07 2.07 2.89
C -0.71 -0.26 -2.72
Br 1.11 3.78 1.90
C -1.43 -2.17 -4.20
H -0.80 0.41 -3.57
C -0.76 1.00 1.51
H -2.51 -2.13 -4.29
H -0.11 1.32 -1.40
H 0.27 -0.86 1.67
H 2.35 -0.14 0.54
H -1.04 2.25 3.26
H 1.37 2.37 3.89
C -0.32 0.26 -1.49

Vibrational wavenumbers, cm⁻¹: 12, 33, 40, 72, 130, 178, 193, 223, 286, 324, 336, 363, 368, 414, 461, 471, 509, 538, 560, 650, 684, 733, 784, 792, 827, 829, 852, 857, 908, 924, 940, 963, 984, 1006, 1019, 1040, 1051, 1065, 1088, 1092, 1102, 1130, 1175, 1199, 1204, 1213, 1236, 1243, 1263, 1302, 1310, 1328, 1336, 1356, 1360, 1375, 1385, 1394, 1404, 1418, 1447, 1475, 1487, 1488, 1497, 1500, 1502, 1555, 1622, 1665, 2999, 3010, 3014, 3038, 3042, 3044, 3088, 3091, 3094, 3095, 3104, 3116, 3126, 3162, 3164, 3179, 3181
Zero-point energy: 7.322 eV
Entropy at 298.15 K (vibrations below 60 cm^-1 counted as 60): 488.3 J/(mol K)
Rotational constants (GHz): 1.346, 0.213, 0.199